Conformers, calculated (isolated molecules, atoms numbered as in the SMILES, hydrogens last, machine-learned potential, ±0.1 kcal/mol)

NS(=O)(=O)[C@H]1C[C@@H](NC(=O)N[C@@H]2C[C@@]3(O)C[C@H]3N2)C1:

conformer  shape                                                                                                                                                            ΔE (kcal/mol)
1          H20-N1-S2-O3 -1°; N1-S2-C5-C6 -171°; C6-C7-N8-C9 42°; C7-N8-C9-O10 -158°; N8-C9-N11-C12 -159°; hydrogen bond N11-H···O4 2.26 Å; hydrogen bond O15-H···O4 2.04 Å  0.00
2          H20-N1-S2-O3 -6°; N1-S2-C5-C6 -166°; C6-C7-N8-C9 73°; C7-N8-C9-O10 154°; N8-C9-N11-C12 161°; hydrogen bond N11-H···O4 2.11 Å; hydrogen bond O15-H···O10 1.97 Å   0.06
3          H20-N1-S2-O3 0°; N1-S2-C5-C6 68°; C6-C7-N8-C9 -155°; C7-N8-C9-O10 8°; N8-C9-N11-C12 163°; hydrogen bond O15-H···O10 1.99 Å                                       0.23
4          H20-N1-S2-O3 -3°; N1-S2-C5-C6 -171°; C6-C7-N8-C9 -170°; C7-N8-C9-O10 9°; N8-C9-N11-C12 -20°; hydrogen bond N8-H···N18 2.15 Å                                     0.68
5          H20-N1-S2-O3 48°; N1-S2-C5-C6 -30°; C6-C7-N8-C9 55°; C7-N8-C9-O10 6°; N8-C9-N11-C12 -22°; hydrogen bond N1-H···O10 2.10 Å; hydrogen bond N8-H···N18 2.12 Å       2.13

C=C(C)CSSCCN:

conformer  shape                                                                                    ΔE (kcal/mol)
1          C1-C2-C4-S5 112°; C2-C4-S5-S6 -67°; C4-S5-S6-C7 91°; S5-S6-C7-C8 66°; S6-C7-C8-N9 63°    0.00
2          C1-C2-C4-S5 112°; C2-C4-S5-S6 -67°; C4-S5-S6-C7 91°; S5-S6-C7-C8 67°; S6-C7-C8-N9 -179°  0.95
3          C1-C2-C4-S5 -108°; C2-C4-S5-S6 69°; C4-S5-S6-C7 -93°; S5-S6-C7-C8 -92°; S6-C7-C8-N9 61°  1.33
4          C1-C2-C4-S5 108°; C2-C4-S5-S6 -64°; C4-S5-S6-C7 92°; S5-S6-C7-C8 -172°; S6-C7-C8-N9 73°  1.69
5          C1-C2-C4-S5 -111°; C2-C4-S5-S6 65°; C4-S5-S6-C7 86°; S5-S6-C7-C8 68°; S6-C7-C8-N9 -178°  1.92

N#C[C@@H]1C(=O)OC[C@@H]1[SiH3]:

conformer  shape                    ΔE (kcal/mol)
1          differs in other angles  0.00
2          differs in other angles  1.08

N#C[C@@H]1C(=O)OC[C@H]1[SiH3]:

conformer  shape                    ΔE (kcal/mol)
1          differs in other angles  0.00
2          differs in other angles  1.24